Proton affinities of C=CCCC(O)=CN(C)C (computed, gas phase, 298.15 K, ±2 kJ/mol)

| ion formed | atom | proton affinity (kJ/mol) |
| --- | --- | --- |
| C=CCCC(O)=C[NH+](C)C | N | 973 |